**Computed conformers of C(=C/[C@H]1CCCCO1)/[C@H]1CCCN1 (isolated molecules, atoms numbered as in the SMILES, hydrogens last, ±0.4 kJ/mol)**

conformer,shape,relative energy (kJ/mol)
1,C1-C2-C3-C4 151°; C2-C1-C9-C10 114°; C2 on C3 equatorial,0.00
2,C1-C2-C3-C4 -146°; C2-C1-C9-C10 98°; C2 on C3 equatorial,4.15
3,C1-C2-C3-C4 78°; C2-C1-C9-C10 -99°; C2 on C3 equatorial,4.41
4,C1-C2-C3-C4 103°; C2-C1-C9-C10 123°; C2 on C3 equatorial,5.00
5,C1-C2-C3-C4 -84°; C2-C1-C9-C10 157°; C2 on C3 equatorial,6.60